Calculated bond strengths (isolated molecules, 298.15 K, ±0.019 eV):

NCCC#CCF

| bond | radicals formed | bond dissociation enthalpy (eV) |
| --- | --- | --- |
| C-C | [CH2]N + [CH2]C#CCF | 3.135 |
| C-N | [NH2] (amino radical) + [CH2]CC#CCF | 3.787 |
| C-H | NCCC#C[CH]F + [H] (hydrogen atom) | 3.853 |
| C-H | NC[CH]C#CCF + [H] (hydrogen atom) | 3.879 |
| C-H | N[CH]CC#CCF + [H] (hydrogen atom) | 4.012 |
| C-F | [CH2]C#CCCN + [F] (fluorine atom) | 4.249 |
| N-H | [NH]CCC#CCF + [H] (hydrogen atom) | 4.351 |
| C-C | [C]#CCCN + [CH2]F | 5.328 |
| C-C | [CH2]CN + [C]#CCF | 5.501 |

NCCC#CCO

| bond | radicals formed | bond dissociation enthalpy (eV) |
| --- | --- | --- |
| C-C | [CH2]N + [CH2]C#CCO | 3.130 |
| C-O | [CH2]C#CCCN + [OH] (hydroxyl radical) | 3.501 |
| C-H | NCCC#C[CH]O + [H] (hydrogen atom) | 3.630 |
| C-N | [NH2] (amino radical) + [CH2]CC#CCO | 3.790 |
| C-H | NC[CH]C#CCO + [H] (hydrogen atom) | 3.877 |
| C-H | N[CH]CC#CCO + [H] (hydrogen atom) | 4.008 |
| N-H | [NH]CCC#CCO + [H] (hydrogen atom) | 4.355 |
| O-H | NCCC#CC[O] + [H] (hydrogen atom) | 4.599 |
| C-C | [C]#CCCN + [CH2]O | 5.164 |
| C-C | [CH2]CN + [C]#CCO | 5.467 |